Calculated geometry (gas phase, Å, at the energy minimum)

21
C7H10N2O2
H 0.6500 -2.8259 -1.2441
O -0.1447 1.9226 1.8417
C -0.1365 2.3919 -1.0864
N -0.1915 3.5104 -0.3384
O -0.1922 2.3490 -2.2979
H 1.6962 -0.9142 0.0631
C -0.3301 -3.3108 0.5319
H -1.0144 -0.7860 1.4401
C 0.3038 -2.4673 -0.2803
H 0.7627 0.0162 -1.9179
H -0.2240 3.4360 0.6673
H -0.5067 -4.3353 0.2401
C 0.0158 -0.4500 1.2948
H -0.3763 4.3680 -0.8213
C 0.6092 -1.0345 0.0187
C 0.0980 -0.0737 -1.0641
H -0.8895 -0.3675 -1.4253
N 0.0207 1.1978 -0.3511
H 0.5737 -0.6535 2.2039
C -0.0404 1.0357 1.0171
H -0.6839 -3.0088 1.5080
SMILES: C=C[C@@H]1CC(=O)N(C(N)=O)C1

19
C7H9NO2
C 0.3189 -0.7015 -0.3423
C 1.9684 -0.2793 -2.1951
H -1.2775 -0.3426 -1.8394
C 1.6584 -0.7821 -1.0019
C -0.7428 0.1501 -1.0329
C 0.3854 -0.0982 1.0709
H 2.9643 -0.3857 -2.5987
O -2.8227 0.9263 0.0054
H 2.4227 -1.3093 -0.4403
H -0.0771 -1.7163 -0.2371
H -0.3126 1.0775 -1.4201
H 0.6564 -0.8155 1.8410
H 1.2436 0.2428 -2.8041
N -0.9757 0.3730 1.2779
C -1.4752 0.7102 2.5164
H 1.0869 0.7374 1.1134
O -0.8244 0.6187 3.5300
C -1.6863 0.5341 0.0865
H -2.5107 1.0604 2.4705
SMILES: C=C[C@@H]1CC(=O)N(C=O)C1

23
C8H13NO
H 1.9957 -0.6838 0.7547
C 1.0842 -1.2515 0.5524
H 0.9470 0.7692 2.5667
C -0.1270 -0.6238 1.2498
C -0.4455 -0.2975 3.7074
H -0.0826 2.3421 -1.9957
H -0.1912 0.1926 4.6354
H -1.7371 0.4560 -2.3120
O 1.3549 -1.6680 -1.8482
H -0.4625 -0.5056 -3.0690
H 1.2682 -2.2870 0.8238
H -0.8926 -1.3902 1.3832
C -0.6346 0.3781 0.1988
C -0.6609 0.2798 -2.3426
N -0.2521 -0.2364 -1.0550
H 1.1520 1.3516 -2.7874
C 0.0834 1.5504 -2.7257
H -0.1595 1.3572 0.3310
H -0.2558 1.9113 -3.6955
C 0.1711 0.0091 2.5674
H -1.2201 -1.0525 3.7375
C 0.7797 -1.1178 -0.9289
H -1.7147 0.5168 0.2520
SMILES: C=C[C@@H]1CC(=O)N(CC)C1

21
C7H11NOS
H -0.4765 -2.9404 -2.6130
C -0.4054 -0.6760 0.5232
O -0.6503 2.7523 -0.2442
H -0.3350 2.3513 3.9146
N -0.8879 0.6833 0.7436
H 0.7599 1.2262 3.0896
H -1.1753 -0.9516 -1.4565
H 0.3136 2.7835 2.3187
H 0.5399 -0.8456 1.0494
H 1.2849 -3.4890 -2.5050
C -0.0262 1.9631 2.9452
C 0.7916 -1.7453 -1.4303
S -1.4949 1.2166 2.2213
C 0.1696 0.7187 -1.3324
H 1.8018 -1.6089 -1.0557
C -0.5058 1.5529 -0.2602
C -0.2099 -0.7273 -0.9995
H 1.2472 0.8747 -1.2371
H -0.1297 1.0442 -2.3245
C 0.5204 -2.7798 -2.2241
H -1.1320 -1.4030 0.8769
SMILES: C=C[C@@H]1CC(=O)N(SC)C1

18
C7H8N2O
H -2.2743 1.2204 -2.9833
H 0.0864 1.5129 -2.3907
H -0.9084 -1.3394 -0.0082
O 2.1572 1.0845 -1.1501
N 0.0591 -2.5226 2.9999
C 1.3707 0.5216 -0.4262
C 0.3236 -0.3768 1.5290
C -0.5999 0.9592 -1.7669
N 0.0080 0.4536 -0.6237
C -1.8862 0.7856 -2.0771
C 1.6850 -0.2584 0.8358
H 2.0701 -1.2362 0.5441
H 0.1652 0.4978 2.1597
C 0.1768 -1.5683 2.3580
H 2.4402 0.2458 1.4300
H -1.6215 0.1389 0.6595
H -2.5648 0.2188 -1.4572
C -0.6870 -0.3373 0.3674
SMILES: C=CN1C[C@@H](C#N)CC1=O

20
C7H9NO3
H -0.6489 -1.3740 0.1751
H 1.7773 -1.6811 -3.5208
H -1.4561 1.7421 2.2746
C -1.2069 -0.2384 3.0051
C -1.0768 0.7439 2.1105
C 0.1507 1.0392 -1.3327
C 0.8877 -0.2166 -0.8461
N -0.4540 0.6042 0.8777
O 1.8149 -0.9683 -2.8702
C -0.4822 1.5981 -0.0732
C 0.1239 -0.6397 0.4099
H -1.7033 -0.0397 3.9407
C 0.9435 -1.2911 -1.8950
O -0.9557 2.7012 0.0762
H 1.9104 0.0574 -0.5890
O 0.2938 -2.3028 -1.9074
H 0.7831 -1.0618 1.1676
H -0.6562 0.7911 -2.0251
H 0.7928 1.7741 -1.8071
H -0.8380 -1.2377 2.8291
SMILES: C=CN1C[C@@H](C(=O)O)CC1=O